Vibrations (computed, gas phase, harmonic):

COC(=O)[C@H](N)c1nc(Cl)cc(N)c1Cl, C8H9Cl2N3O2:

Harmonic vibrations (cm^-1): 22, 40, 57, 83, 142, 154, 163, 174, 208, 218, 269, 278, 292, 322, 333, 342, 359, 414, 435, 466, 489, 540, 567, 610, 636, 650, 712, 763, 830, 850, 888, 930, 977, 1002, 1039, 1063, 1112, 1152, 1179, 1185, 1215, 1226, 1263, 1311, 1339, 1359, 1400, 1451, 1477, 1497, 1497, 1508, 1602, 1622, 1662, 1665, 1801, 3067, 3075, 3150, 3182, 3212, 3493, 3576, 3594, 3714
Zero-point energy: 109.9 kcal/mol
Entropy at 298.15 K (vibrations below 60 cm^-1 counted as 60): 518.4 J/(mol K)
Rotational constants (GHz): 0.538, 0.394, 0.283

COC(=O)[C@H](N)c1nccs1, C6H8N2O2S:

Harmonic vibrations (cm^-1): 34, 58, 78, 149, 189, 192, 220, 238, 292, 334, 362, 471, 506, 579, 618, 675, 738, 753, 773, 841, 889, 905, 911, 953, 1027, 1080, 1105, 1181, 1187, 1196, 1213, 1228, 1288, 1328, 1350, 1415, 1477, 1481, 1497, 1508, 1540, 1663, 1812, 3042, 3069, 3154, 3186, 3234, 3263, 3500, 3582
Zero-point energy: 90.6 kcal/mol
Entropy at 298.15 K (vibrations below 60 cm^-1 counted as 60): 435.5 J/(mol K)
Rotational constants (GHz): 1.634, 0.764, 0.567

COC(=O)[C@H](N)c1nnc(OC)c(CC(=O)O)c1S, C10H13N3O5S:

Harmonic vibrations (cm^-1): 10, 31, 32, 52, 66, 81, 86, 109, 147, 150, 168, 187, 202, 217, 234, 249, 266, 282, 329, 343, 352, 374, 407, 435, 489, 506, 515, 529, 546, 602, 614, 649, 682, 696, 725, 757, 803, 838, 859, 880, 891, 940, 979, 992, 1025, 1061, 1078, 1120, 1176, 1183, 1185, 1186, 1206, 1209, 1222, 1227, 1249, 1262, 1322, 1340, 1350, 1374, 1402, 1420, 1430, 1462, 1479, 1494, 1497, 1502, 1507, 1508, 1585, 1608, 1668, 1804, 1824, 2571, 3052, 3062, 3063, 3067, 3140, 3145, 3151, 3177, 3183, 3492, 3570, 3769
Zero-point energy: 151.1 kcal/mol
Entropy at 298.15 K (vibrations below 60 cm^-1 counted as 60): 605.9 J/(mol K)
Rotational constants (GHz): 0.536, 0.221, 0.184